## Conformers (calculated, isolated molecules, atoms numbered as in the SMILES, hydrogens last, from a machine-learned potential, ±0.4 kJ/mol)

### C=C[C@](O[C@H](C)Cl)(c1nnno1)[C@@H]1SCC[C@H]1Cl

conformer: shape, energy above the lowest (kJ/mol)
- 1: C1-C2-C3-O4 1°; C2-C3-O4-C5 -163°; C3-O4-C5-C6 -149°; C2-C3-C8-N9 -153°; C2-C3-C13-S14 64°, 0.00
- 2: C1-C2-C3-O4 120°; C2-C3-O4-C5 -50°; C3-O4-C5-C6 -145°; C2-C3-C8-N9 120°; C2-C3-C13-S14 -54°, 0.23
- 3: C1-C2-C3-O4 0°; C2-C3-O4-C5 -164°; C3-O4-C5-C6 -157°; C2-C3-C8-N9 -149°; C2-C3-C13-S14 58°, 2.31
- 4: C1-C2-C3-O4 127°; C2-C3-O4-C5 -40°; C3-O4-C5-C6 -145°; C2-C3-C8-N9 -85°; C2-C3-C13-S14 -50°, 4.02

### C=C[C@](O[C@H](C)Cl)(c1nnno1)[C@@H]1SCC[C@@H]1Cl

- 1: C1-C2-C3-O4 122°; C2-C3-O4-C5 -44°; C3-O4-C5-C6 -144°; C2-C3-C8-N9 98°; C2-C3-C13-S14 -51°, 0.00
- 2: C1-C2-C3-O4 135°; C2-C3-O4-C5 -43°; C3-O4-C5-C6 -142°; C2-C3-C8-N9 -76°; C2-C3-C13-S14 -47°, 1.98
- 3: C1-C2-C3-O4 -1°; C2-C3-O4-C5 -162°; C3-O4-C5-C6 -151°; C2-C3-C8-N9 -156°; C2-C3-C13-S14 67°, 13.44
- 4: C1-C2-C3-O4 145°; C2-C3-O4-C5 -39°; C3-O4-C5-C6 -139°; C2-C3-C8-N9 -123°; C2-C3-C13-S14 54°, 16.42
- 5: C1-C2-C3-O4 150°; C2-C3-O4-C5 -168°; C3-O4-C5-C6 -150°; C2-C3-C8-N9 -155°; C2-C3-C13-S14 73°, 18.02

### C=C[C@H](OC(F)(F)F)c1ccncc1C=O

- 1: C1-C2-C3-O4 -127°; C2-C3-O4-C5 145°; C3-O4-C5-F6 175°; C2-C3-C9-C10 90°; C13-C14-C15-O16 -180°, 0.00
- 2: C1-C2-C3-O4 -127°; C2-C3-O4-C5 66°; C3-O4-C5-F6 -78°; C2-C3-C9-C10 91°; C13-C14-C15-O16 180°, 2.82
- 3: C1-C2-C3-O4 135°; C2-C3-O4-C5 142°; C3-O4-C5-F6 176°; C2-C3-C9-C10 -111°; C13-C14-C15-O16 3°, 11.12
- 4: C1-C2-C3-O4 -8°; C2-C3-O4-C5 143°; C3-O4-C5-F6 57°; C2-C3-C9-C10 -110°; C13-C14-C15-O16 3°, 12.81
- 5: C1-C2-C3-O4 -130°; C2-C3-O4-C5 68°; C3-O4-C5-F6 161°; C2-C3-C9-C10 6°; C13-C14-C15-O16 -167°, 13.61